Relaxed molecules: calculated positions (Å); atoms in no particular order

atom x y z
C1 1.869 -2.333 -0.677
O2 0.834 1.290 -0.069
F3 2.852 1.460 0.875
C4 2.477 -1.664 0.518
H5 -4.139 2.468 0.269
C6 0.671 -0.059 -0.413
H7 1.912 -1.685 1.438
C8 -0.582 -0.481 -0.614
C9 -3.982 0.396 -0.368
F10 1.190 0.838 2.082
F11 1.289 2.857 1.334
O12 -2.942 -0.438 -0.620
H13 -1.409 2.323 0.230
C14 -1.793 0.272 -0.393
C15 1.907 -0.835 -0.613
H16 3.550 -1.676 0.630
C17 1.536 1.591 1.039
H18 -4.961 -0.021 -0.502
C19 -2.108 1.542 -0.005
H20 2.639 -0.343 -1.238
H21 -0.719 -1.485 -0.985
H22 2.526 -2.808 -1.388
C23 -3.533 1.618 0.011
H24 0.918 -2.825 -0.539

Bonds of each atom but hydrogen, with their lengths:
C1: C4 1.498, C15 1.500, H22 1.078, H24 1.080
O2: C6 1.402, C17 1.346
F3: C17 1.333
C4: C1 1.498, H7 1.080, C15 1.514, H16 1.079
C6: O2 1.402, C8 1.337, C15 1.473
C8: C6 1.337, C14 1.443, H21 1.079
C9: O12 1.357, H18 1.073, C23 1.356
F10: C17 1.332
F11: C17 1.323
O12: C9 1.357, C14 1.370
C14: C8 1.443, O12 1.370, C19 1.365
C15: C1 1.500, C4 1.514, C6 1.473, H20 1.081
C17: O2 1.346, F3 1.333, F10 1.332, F11 1.323
C19: H13 1.074, C14 1.365, C23 1.427
C23: H5 1.075, C9 1.356, C19 1.427

Double bond: C6=C8
Aromatic bonds: C9:O12, C9:C23, O12:C14, C14:C19, C19:C23

C6=C8 Z: O2 and C14 on the same side

SMILES: FC(F)(F)O/C(=C\c1ccco1)C1CC1

Atoms in the order of the SMILES: F11, C17, F3, F10, O2, C6, C8, C14, C19, C23, C9, O12, C15, C4, C1

---

atom x y z
H1 1.056 0.117 -2.288
C2 0.398 -1.169 -0.615
H3 2.309 -1.100 -1.747
H4 0.738 2.543 2.584
H5 -0.259 1.962 3.784
H6 0.873 -1.714 0.190
H7 -1.410 0.551 2.340
N8 -0.165 2.156 2.802
H9 -0.643 -1.665 -2.497
C10 -0.077 0.855 0.749
C11 -0.573 1.126 1.962
H12 -1.738 1.155 -0.986
C13 1.268 -0.813 -1.784
H14 0.760 1.420 0.352
C15 -0.655 -0.205 -0.130
H16 0.572 -2.923 -1.963
O17 -1.281 0.367 -1.283
H18 -1.405 -0.766 0.442
C19 0.233 -1.899 -1.913

Bonds of each atom but hydrogen, with their lengths:
C2: H6 1.082, C13 1.500, C15 1.508, C19 1.498
N8: H4 1.006, H5 1.005, C11 1.390
C10: C11 1.338, H14 1.085, C15 1.493
C11: H7 1.084, N8 1.390, C10 1.338
C13: H1 1.079, C2 1.500, H3 1.080, C19 1.506
C15: C2 1.508, C10 1.493, O17 1.431, H18 1.097
O17: H12 0.958, C15 1.431
C19: C2 1.498, H9 1.079, C13 1.506, H16 1.080

Double bond: C10=C11

C15 [C@@H]: H18, O17, C2 clockwise seen from C10
C11=C10 E: N8 and C15 on opposite sides

SMILES: N/C=C/[C@@H](O)C1CC1

Atoms in the order of the SMILES: N8, C11, C10, C15, O17, C2, C19, C13

---

atom x y z
C1 -0.205 -0.674 2.234
F2 -2.159 -0.616 -0.010
H3 1.686 -0.322 0.366
O4 1.496 2.537 -0.176
C5 0.029 -0.574 -0.951
H6 -1.125 -1.251 3.748
O7 1.215 1.209 -1.958
C8 0.812 -0.150 -2.194
H9 -1.558 0.888 -1.203
H10 -1.853 -0.677 -1.989
H11 -0.886 1.076 1.251
O12 -1.017 -0.418 3.272
H13 0.679 1.235 2.006
C14 1.203 1.470 -0.627
H15 1.703 -0.761 -2.334
C16 0.770 0.224 0.124
C17 0.058 0.559 1.416
H18 0.096 -1.646 -0.777
O19 0.260 -1.764 2.019
C20 -1.428 -0.192 -1.111
H21 0.225 -0.157 -3.110

Bonds of each atom but hydrogen, with their lengths:
C1: O12 1.343, C17 1.503, O19 1.204
F2: C20 1.388
O4: C14 1.195
C5: C8 1.529, C16 1.530, H18 1.088, C20 1.515
O7: C8 1.437, C14 1.356
C8: C5 1.529, O7 1.437, H15 1.089, H21 1.088
O12: C1 1.343, H6 0.965
C14: O4 1.195, O7 1.356, C16 1.518
C16: H3 1.093, C5 1.530, C14 1.518, C17 1.513
C17: C1 1.503, H11 1.089, H13 1.091, C16 1.513
O19: C1 1.204
C20: F2 1.388, C5 1.515, H9 1.092, H10 1.089

Double bonds: C1=O19, O4=C14

SMILES: O=C(O)C[C@@H]1C(=O)OC[C@@H]1CF

Atoms in the order of the SMILES: O19, C1, O12, C17, C16, C14, O4, O7, C8, C5, C20, F2

---

atom x y z
C1 -1.826 -0.441 0.041
O2 0.438 -0.323 0.666
C3 0.136 -0.102 -2.543
C4 -0.440 1.492 -0.588
C5 0.675 -0.078 2.012
H6 2.098 -0.638 3.469
H7 -2.590 -2.038 0.563
H8 1.736 -1.898 2.263
C9 0.356 1.220 -1.862
O10 -2.792 -0.079 -0.588
O11 1.098 2.071 -2.289
O12 -0.012 0.628 2.678
C13 1.897 -0.834 2.423
N14 -0.707 0.321 0.203
H15 0.089 2.226 0.015
H16 2.743 -0.528 1.812
H17 -0.931 -0.286 -2.669
H18 0.536 -0.904 -1.921
H19 0.639 -0.100 -3.504
H20 -1.409 1.900 -0.872
O21 -1.735 -1.611 0.694

Bonds of each atom but hydrogen, with their lengths:
C1: O10 1.208, N14 1.363, O21 1.343
O2: C5 1.388, N14 1.393
C3: C9 1.503, H17 1.090, H18 1.091, H19 1.085
C4: C9 1.527, N14 1.438, H15 1.087, H20 1.089
C5: O2 1.388, O12 1.189, C13 1.495
C9: C3 1.503, C4 1.527, O11 1.207
O10: C1 1.208
O11: C9 1.207
O12: C5 1.189
C13: C5 1.495, H6 1.083, H8 1.088, H16 1.088
N14: C1 1.363, O2 1.393, C4 1.438
O21: C1 1.343, H7 0.965

Double bonds: C1=O10, C5=O12, C9=O11

SMILES: CC(=O)CN(OC(C)=O)C(=O)O

Atoms in the order of the SMILES: C3, C9, O11, C4, N14, O2, C5, C13, O12, C1, O10, O21

---

atom x y z
C1 0.371 0.273 0.860
F2 -3.691 0.615 -2.950
H3 -3.646 1.924 -0.726
H4 0.202 -1.075 -1.542
H5 -1.824 1.753 0.960
H6 2.283 0.191 2.742
C7 -0.675 0.330 -0.159
C8 1.490 -0.473 0.827
Br9 4.867 -1.166 3.217
C10 -1.644 -0.323 -2.288
C11 2.471 -0.452 1.890
H12 0.211 0.909 1.725
H13 -1.617 -0.892 -3.205
H14 1.694 -1.125 -0.014
C15 -0.631 -0.415 -1.346
C16 -2.798 1.275 -0.883
C17 -1.773 1.170 0.050
C18 -2.711 0.523 -2.038
C19 3.585 -1.189 1.847
H20 3.835 -1.849 1.031

Bonds of each atom but hydrogen, with their lengths:
C1: C7 1.461, C8 1.345, H12 1.086
F2: C18 1.342
C7: C1 1.461, C15 1.402, C17 1.398
C8: C1 1.345, C11 1.447, H14 1.084
Br9: C19 1.876
C10: H13 1.080, C15 1.386, C18 1.384
C11: H6 1.084, C8 1.447, C19 1.336
C15: H4 1.081, C7 1.402, C10 1.386
C16: H3 1.079, C17 1.390, C18 1.381
C17: H5 1.082, C7 1.398, C16 1.390
C18: F2 1.342, C10 1.384, C16 1.381
C19: Br9 1.876, C11 1.336, H20 1.079

Double bonds: C1=C8, C11=C19
Aromatic bonds: C7:C15, C7:C17, C10:C15, C10:C18, C16:C17, C16:C18

C1=C8 E: C7 and C11 on opposite sides
C11=C19 E: C8 and Br9 on opposite sides

SMILES: Fc1ccc(/C=C/C=C/Br)cc1

Atoms in the order of the SMILES: F2, C18, C10, C15, C7, C1, C8, C11, C19, Br9, C17, C16

---

atom x y z
H1 -0.310 -2.494 -2.789
H2 -1.725 0.625 -0.426
F3 -0.297 -4.501 -1.166
H4 0.389 -3.788 1.216
C5 -0.030 -2.248 -1.775
H6 -2.233 2.124 0.357
C7 -1.389 1.614 -0.122
C8 0.964 0.770 0.311
O9 -0.985 2.301 -1.288
C10 0.364 -2.982 0.497
H11 1.331 1.331 -0.548
H12 0.255 -0.154 -2.136
C13 -0.250 1.506 0.882
C14 0.656 -0.645 -0.090
H15 1.754 0.773 1.067
H16 1.028 2.883 1.724
H17 -0.617 0.948 1.751
H18 -0.538 3.326 1.792
C19 0.685 -1.675 0.850
H20 -0.483 3.062 -0.972
C21 0.294 -0.949 -1.403
H22 0.970 -1.459 1.872
N23 0.157 2.876 1.209
C24 0.012 -3.240 -0.814

Bonds of each atom but hydrogen, with their lengths:
F3: C24 1.345
C5: H1 1.080, C21 1.390, C24 1.382
C7: H2 1.088, H6 1.096, O9 1.412, C13 1.522
C8: H11 1.090, C13 1.530, C14 1.503, H15 1.093
O9: C7 1.412, H20 0.965
C10: H4 1.080, C19 1.391, C24 1.382
C13: C7 1.522, C8 1.530, H17 1.096, N23 1.466
C14: C8 1.503, C19 1.395, C21 1.396
C19: C10 1.391, C14 1.395, H22 1.083
C21: C5 1.390, H12 1.082, C14 1.396
N23: C13 1.466, H16 1.012, H18 1.013
C24: F3 1.345, C5 1.382, C10 1.382

Aromatic bonds: C5:C21, C5:C24, C10:C19, C10:C24, C14:C19, C14:C21

C13 [C@@H]: H17, C7, C8 clockwise seen from N23

SMILES: N[C@@H](CO)Cc1ccc(F)cc1

Atoms in the order of the SMILES: N23, C13, C7, O9, C8, C14, C21, C5, C24, F3, C10, C19

---

atom x y z
C1 -1.035 3.297 -0.608
H2 0.075 -1.142 -0.829
H3 -1.930 2.779 -0.949
H4 -0.386 -3.772 -2.502
H5 1.078 3.056 2.126
C6 0.603 -3.327 -2.559
H7 0.479 4.514 1.322
C8 -0.091 -3.766 1.098
H9 -0.676 -3.329 1.894
O10 -0.572 -1.071 1.120
C11 -0.775 0.270 1.195
C12 0.478 -2.989 0.177
H13 -1.532 0.495 1.933
H14 1.357 -1.062 0.380
H15 -1.277 4.351 -0.470
C16 0.716 3.458 1.181
H17 -1.290 2.755 1.448
S18 1.541 -3.683 -1.055
C19 -0.174 1.235 0.494
C20 0.374 -1.494 0.163
H21 0.526 -2.259 -2.748
C22 -0.506 2.686 0.688
H23 -0.283 3.227 -1.395
H24 1.156 -3.786 -3.375
H25 0.587 1.004 -0.242
H26 0.031 -4.838 1.060
H27 1.526 3.391 0.453

Bonds of each atom but hydrogen, with their lengths:
C1: H3 1.089, H15 1.090, C22 1.527, H23 1.091
C6: H4 1.086, S18 1.808, H21 1.087, H24 1.087
C8: H9 1.080, C12 1.333, H26 1.080
O10: C11 1.358, C20 1.411
C11: O10 1.358, H13 1.081, C19 1.336
C12: C8 1.333, S18 1.769, C20 1.499
C16: H5 1.089, H7 1.091, C22 1.527, H27 1.091
S18: C6 1.808, C12 1.769
C19: C11 1.336, C22 1.501, H25 1.084
C20: H2 1.094, O10 1.411, C12 1.499, H14 1.095
C22: C1 1.527, C16 1.527, H17 1.094, C19 1.501

Double bonds: C8=C12, C11=C19

C11=C19 E: O10 and C22 on opposite sides

SMILES: C=C(CO/C=C/C(C)C)SC

Atoms in the order of the SMILES: C8, C12, C20, O10, C11, C19, C22, C1, C16, S18, C6

---

atom x y z
H1 2.303 0.118 3.987
C2 -0.013 -0.833 1.571
O3 -0.179 -2.735 -0.051
C4 -0.832 0.274 -1.770
C5 0.778 3.400 -2.320
O6 -1.297 -0.233 1.632
C7 -1.323 0.705 -0.607
H8 1.880 -2.483 0.415
C9 -0.158 1.131 -2.806
H10 -1.236 1.750 -0.326
C11 1.853 -0.038 3.018
H12 0.583 -0.394 0.764
C13 -0.262 2.602 -2.556
H14 2.424 0.263 2.149
H15 -1.263 3.021 -2.567
H16 0.067 -0.856 3.767
H17 1.787 3.009 -2.295
H18 -2.078 -1.208 -0.037
C19 0.997 -3.037 0.707
H20 -0.905 -0.784 -2.000
C21 -0.113 -2.316 1.319
H22 -0.599 0.898 -3.780
H23 0.650 4.458 -2.149
H24 1.142 -4.086 0.929
H25 0.895 0.845 -2.878
H26 -0.786 -2.855 1.979
H27 -2.980 0.162 0.630
C28 0.641 -0.574 2.892
C29 -1.985 -0.202 0.380

Bonds of each atom but hydrogen, with their lengths:
C2: O6 1.419, H12 1.095, C21 1.508, C28 1.497
O3: C19 1.431, C21 1.434
C4: C7 1.334, C9 1.504, H20 1.085
C5: C13 1.332, H17 1.082, H23 1.079
O6: C2 1.419, C29 1.429
C7: C4 1.334, H10 1.086, C29 1.495
C9: C4 1.504, C13 1.496, H22 1.094, H25 1.094
C11: H1 1.080, H14 1.082, C28 1.331
C13: C5 1.332, C9 1.496, H15 1.085
C19: O3 1.431, H8 1.083, C21 1.458, H24 1.082
C21: C2 1.508, O3 1.434, C19 1.458, H26 1.086
C28: C2 1.497, C11 1.331, H16 1.084
C29: O6 1.429, C7 1.495, H18 1.093, H27 1.089

Double bonds: C4=C7, C5=C13, C11=C28

C2 [C@@H]: H12, C28, C21 clockwise seen from O6
C4=C7 E: C9 and C29 on opposite sides

SMILES: C=CC/C=C/CO[C@@H](C=C)[C@@H]1CO1

Atoms in the order of the SMILES: C5, C13, C9, C4, C7, C29, O6, C2, C28, C11, C21, C19, O3